Electron affinities of radicals (calculated, gas phase, 298.15 K, ±2 kJ/mol):

{"radical": "[CH2]C(=O)NC(C)(C)CSC", "anion": "[CH2-]C(=O)NC(C)(C)CSC", "electron_affinity_kj_per_mol": 172.2}
{"radical": "C=CCCc1cccc([CH]C(C)=O)c1", "anion": "C=CCCc1cccc([CH-]C(C)=O)c1", "electron_affinity_kj_per_mol": 182.9}
{"radical": "[CH2]C(=O)Cc1cccc(CCC=C)c1", "anion": "C=CCCc1cccc(CC([CH2-])=O)c1", "electron_affinity_kj_per_mol": 201.2}
{"radical": "[CH2]C(=O)OCNc1cccc(S)c1", "anion": "[CH2-]C(=O)OCNc1cccc(S)c1", "electron_affinity_kj_per_mol": 207.7}
{"radical": "CC(=O)OC[N]c1cccc(S)c1", "anion": "CC(=O)OC[N-]c1cccc(S)c1", "electron_affinity_kj_per_mol": 221.4}
{"radical": "CC(=O)OCNc1cccc([S])c1", "anion": "CC(=O)OCNc1cccc([S-])c1", "electron_affinity_kj_per_mol": 231.3}
{"radical": "[S]c1cc(C2CC2)on1", "anion": "[S-]c1cc(C2CC2)on1", "electron_affinity_kj_per_mol": 255.7}
{"radical": "CSCC(C)(C)[N]C(C)=O", "anion": "CSCC(C)(C)[N-]C(C)=O", "electron_affinity_kj_per_mol": 275.7}
{"radical": "[C]#CCC(C)C(F)(F)F", "anion": "[C-]#CCC(C)C(F)(F)F", "electron_affinity_kj_per_mol": 310.8}
{"radical": "[O]C(=O)C1(Cl)CCCCC1", "anion": "O=C([O-])C1(Cl)CCCCC1", "electron_affinity_kj_per_mol": 366.8}
{"radical": "Cc1cnccc1C([O])=O", "anion": "Cc1cnccc1C(=O)[O-]", "electron_affinity_kj_per_mol": 372.9}